# Calculated conformers (gas phase, atoms numbered as in the SMILES, hydrogens last, ±0.4 kJ/mol)

## NCC/C=N/CF

conformer: shape | relative energy (kJ/mol)
- 1: H8-N1-C2-C3 171°; N1-C2-C3-C4 68°; C2-C3-C4-N5 0°; C4-N5-C6-F7 -1° | 0.0
- 2: H8-N1-C2-C3 63°; N1-C2-C3-C4 58°; C2-C3-C4-N5 -132°; C4-N5-C6-F7 2° | 6.4
- 3: H8-N1-C2-C3 -175°; N1-C2-C3-C4 70°; C2-C3-C4-N5 -119°; C4-N5-C6-F7 -2° | 7.2
- 4: H8-N1-C2-C3 -59°; N1-C2-C3-C4 -179°; C2-C3-C4-N5 0°; C4-N5-C6-F7 0° | 7.2

## C#CC/C=C\[C@H](OC=C)c1ccccc1

- 1: C2-C3-C4-C5 -105°; C4-C5-C6-O7 -129°; C5-C6-O7-C8 164°; C6-O7-C8-C9 5°; C5-C6-C10-C11 -81° | 0.0
- 2: C2-C3-C4-C5 125°; C4-C5-C6-O7 -138°; C5-C6-O7-C8 76°; C6-O7-C8-C9 -2°; C5-C6-C10-C11 82° | 2.7
- 3: C2-C3-C4-C5 67°; C4-C5-C6-O7 -164°; C5-C6-O7-C8 73°; C6-O7-C8-C9 0°; C5-C6-C10-C11 62° | 2.8
- 4: C2-C3-C4-C5 96°; C4-C5-C6-O7 -151°; C5-C6-O7-C8 73°; C6-O7-C8-C9 -1°; C5-C6-C10-C11 64° | 3.8